Bond dissociation enthalpy by substituent (calculated, isolated molecules, 298.15 K, ±0.02 eV):

| substituent | molecule | product | bond dissociation enthalpy (eV) |
| --- | --- | --- | --- |
| amino | NC(=O)c1ccncc1N | NC(=O)c1[c]cncc1N + [H] | 4.784 |
| isopropyl | CC(C)c1cnccc1C(N)=O | CC(C)c1cnc[c]c1C(N)=O + [H] | 4.850 |
| acetoxy | CC(=O)Oc1cnccc1C(N)=O | CC(=O)Oc1cnc[c]c1C(N)=O + [H] | 4.859 |
| phenyl | NC(=O)c1ccncc1-c1ccccc1 | NC(=O)c1[c]cncc1-c1ccccc1 + [H] | 4.957 |
| fluoro | NC(=O)c1ccncc1F | NC(=O)c1[c]cncc1F + [H] | 5.023 |